# Tautomeric equilibria, computed (isolated molecules, 298.15 K, ±0.5 kcal/mol)

| tautomer A | tautomer B | ΔH (A to B) (kcal/mol) | ΔG (A to B) (kcal/mol) |
| --- | --- | --- | --- |
| CN(C)c1ccc(=N)[nH]n1 | CN(C)c1ccc(N)nn1 | -8.4 | -8.6 |
| CN(C)c1ccc(=O)[nH]n1 | CN(C)c1ccc(O)nn1 | 5.4 | 5.0 |
| CN(C)c1ccc(=S)[nH]n1 | CN(C)c1ccc(S)nn1 | 4.3 | 3.6 |